Calculated isomers (isolated molecules, 298.15 K):

C8H10O2 (±0.8 kJ/mol):

isomer: enthalpy above the lowest of these (kJ/mol)
C#CC/C=C\O[C@H](O)C=C: 0
C#CC/C=C/O[C@H](O)C=C: 1

C15H22N2OS (±1.2 kJ/mol):

CC(=O)[C@H]1CCC[C@H](C#C[C@H]2N[C@@H]3NCC[C@@H]3S2)C1: 0
CC(=O)[C@H]1CCC[C@H](C#C[C@@H]2N[C@H]3NCC[C@@H]3S2)C1: 53
CC(=O)[C@H]1CCC[C@H](C#C[C@H]2N[C@@H]3NCC[C@H]3S2)C1: 59
CC(=O)[C@H]1CCC[C@H](C#C[C@H]2N[C@H]3NCC[C@@H]3S2)C1: 64

C10H12N2S (±2 kJ/mol):

CSc1cccc2cc(CN)[nH]c12: 0
N#CCCSCc1ccc(N)cc1: 27

C11H8N2O3 (±1.1 kJ/mol):

N#Cc1ccc(CC(=O)/N=C\C(=O)O)cc1: 0
N#Cc1ccc(CC(=O)/N=C/C(=O)O)cc1: 1